Calculated reaction energies (isolated molecules, 298.15 K, ±0.8 kcal/mol)

| reaction | type | heat of reaction (kcal/mol) | ΔG (kcal/mol) |
| --- | --- | --- | --- |
| COC(=O)CCc1cccc(O)c1 + methane, C → CCCc1cccc(O)c1 + methyl formate, COC=O | exchange of groups with methane | 10.3 | 7.4 |
| COC(=O)CCc1cccc(O)c1 + nitric acid, O[N+](=O)[O-] → COC(=O)CCc1ccc([N+](=O)[O-])c(O)c1 + water, O | nitration of the aromatic ring with nitric acid | -34.0 | -32.0 |
| COC(=O)CCc1cccc(O)c1 + nitric acid, O[N+](=O)[O-] → COC(=O)CCc1cccc(O)c1[N+](=O)[O-] + water, O | nitration of the aromatic ring with nitric acid | -30.1 | -27.7 |
| COC(=O)CCc1cccc(O)c1 + water, O → methanol, CO + O=C(O)CCc1cccc(O)c1 | hydrolysis of the C(=O)-O bond | 5.0 | 3.6 |
| COC(=O)CCc1cccc(O)c1 + chlorine, ClCl → COC(=O)CCc1cc(O)ccc1Cl + hydrogen chloride, Cl | chlorination of the aromatic ring | -29.9 | -29.2 |
| COC(=O)CCc1cccc(O)c1 + chlorine, ClCl → COC(=O)CC(Cl)c1cccc(O)c1 + hydrogen chloride, Cl | chlorination of a saturated carbon | -28.5 | -28.0 |
| COC(=O)CCc1cccc(O)c1 + chlorine, ClCl → COC(=O)CCc1cccc(O)c1Cl + hydrogen chloride, Cl | chlorination of the aromatic ring | -30.9 | -30.0 |
| COC(=O)CCc1cccc(O)c1 + methane, C → CCc1cccc(O)c1 + methyl acetate, COC(C)=O | exchange of groups with methane | 3.5 | -0.1 |